Computed tautomers (isolated molecules, 298.15 K, ±1.4 kJ/mol):

{"tautomer_a": "O=C(O)C(=O)CS", "tautomer_b": "O=C(O)C(O)=CS", "delta_h_a_to_b_kj_per_mol": -2, "delta_g_a_to_b_kj_per_mol": 0, "b_at_equilibrium": 55}
{"tautomer_a": "O=C(O)C(=O)CS", "tautomer_b": "O=C(O)C(O)C=S", "delta_h_a_to_b_kj_per_mol": 39, "delta_g_a_to_b_kj_per_mol": 41, "b_at_equilibrium": "<1"}
{"tautomer_a": "O=C(O)C(=O)CS", "tautomer_b": "OC(O)=C(O)C=S", "delta_h_a_to_b_kj_per_mol": 70, "delta_g_a_to_b_kj_per_mol": 73, "b_at_equilibrium": "<1"}
{"tautomer_a": "O=C(O)C(=O)CS", "tautomer_b": "O=C(C=S)C(O)O", "delta_h_a_to_b_kj_per_mol": 117, "delta_g_a_to_b_kj_per_mol": 115, "b_at_equilibrium": "<1"}